## Computed effects of one substituent (isolated molecules, 298.15 K, ±2 kJ/mol)

### Bond dissociation enthalpy

substituent,molecule,product,bond dissociation enthalpy (kJ/mol)
isopropyl,CC(C)c1cccnc1C=O,CC(C)c1cc[c]nc1C=O + [H],451
vinyl,C=Cc1cccnc1C=O,C=Cc1cc[c]nc1C=O + [H],452
cyclopropyl,O=Cc1ncccc1C1CC1,O=Cc1n[c]ccc1C1CC1 + [H],452
benzyl,O=Cc1ncccc1Cc1ccccc1,O=Cc1n[c]ccc1Cc1ccccc1 + [H],452
carbamoyl,NC(=O)c1cccnc1C=O,NC(=O)c1cc[c]nc1C=O + [H],452
formyl,O=Cc1cccnc1C=O,O=Cc1cc[c]nc1C=O + [H],453
ethynyl,C#Cc1cccnc1C=O,C#Cc1cc[c]nc1C=O + [H],453
trifluoromethyl,O=Cc1ncccc1C(F)(F)F,O=Cc1n[c]ccc1C(F)(F)F + [H],454
methylsulfonyl,CS(=O)(=O)c1cccnc1C=O,CS(=O)(=O)c1cc[c]nc1C=O + [H],454
cyano,N#Cc1cccnc1C=O,N#Cc1cc[c]nc1C=O + [H],455
hydroxy,O=Cc1ncccc1O,O=Cc1n[c]ccc1O + [H],455
fluoro,O=Cc1ncccc1F,O=Cc1n[c]ccc1F + [H],456

substituent,molecule,product,bond dissociation enthalpy (kJ/mol)
H,CC(=O)NCCCO,CC(=O)[N]CCCO + [H],440
4-fluorophenyl,O=C(Cc1ccc(F)cc1)NCCCO,O=C(Cc1ccc(F)cc1)[N]CCCO + [H],448
dimethylphosphino,CP(C)CC(=O)NCCCO,CP(C)CC(=O)[N]CCCO + [H],450
benzyl,O=C(CCc1ccccc1)NCCCO,O=C(CCc1ccccc1)[N]CCCO + [H],455
mercapto,O=C(CS)NCCCO,O=C(CS)[N]CCCO + [H],459
acetyl,CC(=O)CC(=O)NCCCO,CC(=O)CC(=O)[N]CCCO + [H],461
ethynyl,C#CCC(=O)NCCCO,C#CCC(=O)[N]CCCO + [H],465

### Proton affinity

substituent,molecule,product,proton affinity (kJ/mol)
cyano,CN(C)c1ccnc(C#N)n1,CN(C)c1ccnc(C#N)[nH+]1,891
chloro,CN(C)c1ccnc(Cl)n1,CN(C)c1ccnc(Cl)[nH+]1,921
carboxy,CN(C)c1ccnc(C(=O)O)n1,CN(C)c1ccnc(C(=O)O)[nH+]1,932
mercapto,CN(C)c1ccnc(S)n1,CN(C)c1ccnc(S)[nH+]1,937
H,CN(C)c1ccncn1,CN(C)c1ccnc[nH+]1,940
formyl,CN(C)c1ccnc(C=O)n1,CN(C)c1ccnc(C=O)[nH+]1,946
chloromethyl,CN(C)c1ccnc(CCl)n1,CN(C)c1ccnc(CCl)[nH+]1,952
2-thienyl,CN(C)c1ccnc(-c2cccs2)n1,CN(C)c1ccnc(-c2cccs2)[nH+]1,956
methylthio,CSc1nccc(N(C)C)n1,CSc1nccc(N(C)C)[nH+]1,956
acetyl,CC(=O)c1nccc(N(C)C)n1,CC(=O)c1nccc(N(C)C)[nH+]1,966
carbamoyl,CN(C)c1ccnc(C(N)=O)n1,CN(C)c1ccnc(C(N)=O)[nH+]1,971
acetamido,CC(=O)Nc1nccc(N(C)C)n1,CC(=O)Nc1nccc(N(C)C)[nH+]1,991